Enthalpies of homolysis (calculated, gas phase, 298.15 K, ±0.5 kcal/mol)

CCN(C=O)CCF

bond: radicals formed | enthalpy of homolysis (kcal/mol)
- C-C: [CH3] (methyl radical) + [CH2]N(C=O)CCF | 83.7
- C-C: [CH2]N(C=O)CC + [CH2]F | 85.0
- C-H: CCN([CH]CF)C=O + [H] (hydrogen atom) | 93.4
- C-H: C[CH]N(C=O)CCF + [H] (hydrogen atom) | 93.4
- C-N: CC[N]CCF + [CH]=O (formyl radical) | 94.0
- C-N: [CH2]C (ethyl radical) + O=C[N]CCF | 94.5
- C-N: CC[N]C=O + [CH2]CF | 94.5
- C-H: CCN([C]=O)CCF + [H] (hydrogen atom) | 94.8
- C-H: CCN(C=O)C[CH]F + [H] (hydrogen atom) | 100.8
- C-H: [CH2]CN(C=O)CCF + [H] (hydrogen atom) | 101.8
- C-F: [CH2]CN(C=O)CC + [F] (fluorine atom) | 113.6

C=CCS(=O)(=O)NCC#N

- C-S: [CH2]C=C (allyl radical) + N#CCN[S](=O)=O | 63.1
- N-S: C=CC[S](=O)=O + N#CC[NH] | 75.8
- C-N: C=CCS([NH])(=O)=O + [CH2]C#N | 79.4
- C-H: C=CCS(=O)(=O)N[CH]C#N + [H] (hydrogen atom) | 87.6
- C-H: C=C[CH]S(=O)(=O)NCC#N + [H] (hydrogen atom) | 88.6
- N-H: C=CCS(=O)(=O)[N]CC#N + [H] (hydrogen atom) | 104.3
- C-C: [CH]=C (vinyl radical) + [CH2]S(=O)(=O)NCC#N | 104.5
- C-H: C=[C]CS(=O)(=O)NCC#N + [H] (hydrogen atom) | 110.4
- C-H: [CH]=CCS(=O)(=O)NCC#N + [H] (hydrogen atom) | 112.0
- C-C: [CH2]NS(=O)(=O)CC=C + [C]#N | 112.5

CC(=O)OC(C)C(F)(F)F

- C-O: CC([O])=O + C[CH]C(F)(F)F | 87.9
- C-C: CC(=O)O[CH]C(F)(F)F + [CH3] (methyl radical) | 92.2
- C-C: [CH3] (methyl radical) + CC(O[C]=O)C(F)(F)F | 95.8
- C-C: C[CH]OC(C)=O + F[C](F)F | 96.5
- C-H: [CH2]C(=O)OC(C)C(F)(F)F + [H] (hydrogen atom) | 99.0
- C-O: C[C]=O (acetyl radical) + CC([O])C(F)(F)F | 100.8
- C-H: C[C](OC(C)=O)C(F)(F)F + [H] (hydrogen atom) | 101.2
- C-H: [CH2]C(OC(C)=O)C(F)(F)F + [H] (hydrogen atom) | 104.0
- C-F: CC(=O)OC(C)[C](F)F + [F] (fluorine atom) | 127.2

N#CCCc1cccc(F)c1

- C-C: [CH2]C#N + [CH2]c1cccc(F)c1 | 70.9
- C-H: N#CC[CH]c1cccc(F)c1 + [H] (hydrogen atom) | 89.6
- C-H: N#C[CH]Cc1cccc(F)c1 + [H] (hydrogen atom) | 93.5
- C-C: [CH2]CC#N + Fc1c[c]ccc1 | 103.9
- C-H: N#CCCc1c[c]cc(F)c1 + [H] (hydrogen atom) | 113.2
- C-H: N#CCCc1[c]ccc(F)c1 + [H] (hydrogen atom) | 113.7
- C-H: N#CCCc1[c]c(F)ccc1 + [H] (hydrogen atom) | 115.1
- C-H: N#CCCc1cc[c]c(F)c1 + [H] (hydrogen atom) | 115.5
- C-C: [C]#N + [CH2]Cc1cccc(F)c1 | 121.0
- C-F: N#CCCc1c[c]ccc1 + [F] (fluorine atom) | 126.5